Electron affinities of radicals, computed (isolated molecules, 298.15 K, from a machine-learned potential, ±0.4 kcal/mol)

radical	anion	electron affinity (kcal/mol)
[NH]Cc1ccon1	[NH-]Cc1ccon1	27.4